Geometry (computed, isolated molecules, Å, at the energy minimum)

**COC(=O)/C=C(/O)CS, C5H8O3S**

17
COC(=O)/C=C(/O)CS C5H8O3S
O 0.5447 1.1391 1.9266
H 1.8174 -0.1157 2.9828
O 1.4290 -0.3103 0.4606
C 1.7106 0.9353 2.7277
H -1.7302 -2.7253 -1.6045
H 1.5574 1.5326 3.6188
H 0.3070 -0.3915 -2.6577
H 0.4932 -1.3544 -1.2003
C 0.5256 0.4333 0.7790
H -1.3791 1.4405 0.4731
O -2.2084 0.5026 -1.6953
H 2.5996 1.2627 2.1944
S -1.2473 -2.1386 -2.7063
C -0.2353 -0.8934 -1.8547
C -0.7079 0.7113 0.0463
C -1.0551 0.1229 -1.1119
H -2.4213 -0.1510 -2.3784

Rotational constants (GHz): 3.339, 0.616, 0.537

**CC(C)CCc1cccc(CO)c1, C12H18O**

31
CC(C)CCc1cccc(CO)c1 C12H18O
H 1.0701 3.8533 -0.0206
H -1.4845 -0.1492 -1.3626
C 1.2052 -0.6083 -1.3653
H -3.2874 1.0379 0.9671
C 0.5109 2.9756 -0.3131
H 2.2201 -3.0407 1.9345
C -3.1074 1.9087 -0.7582
C -0.1313 -2.6517 0.5424
H 0.3597 -0.7101 1.2882
H 1.0080 -2.3655 3.0218
H -0.7688 -2.9464 1.3759
C 1.8597 -1.2458 -0.1354
H -3.4708 2.9079 -0.5029
H 2.2617 1.7822 -0.6251
C 0.4722 0.6645 -1.0360
H 1.9811 -0.3986 -2.1044
H 2.6088 -0.5545 0.2607
H -3.4730 1.6644 -1.7545
C 0.8945 -1.6167 0.9887
C 1.1797 1.8096 -0.6542
H 0.5135 -1.3126 -1.8286
C 1.6749 -2.1304 2.1924
H -1.4056 3.9254 -0.0765
C -1.6039 1.8932 -0.7292
C -0.8821 3.0169 -0.3454
O -3.6788 0.9267 0.0980
H 2.3997 -2.1454 -0.4469
H -0.7787 -2.2747 -0.2480
H 0.3690 -3.5489 0.1706
H 2.3993 -1.3927 2.5381
C -0.9160 0.7260 -1.0711

Rotational constants (GHz): 1.084, 0.491, 0.398

**CCO[C@@H](c1nc(C)[nH]c1NO)[C@@H]1CCCC[C@@H]1B(O)O, C13H24BN3O4**

45
CCO[C@@H](c1nc(C)[nH]c1NO)[C@@H]1CCCC[C@@H]1B(O)O C13H24BN3O4
H 0.8967 -4.1262 -3.8621
O -2.2874 0.2284 -2.3660
H 0.6293 -5.1429 -2.4438
H 2.0706 1.9902 -1.6317
C 1.9865 1.1473 -0.9404
C 0.4140 -3.0451 -2.0807
H -2.4310 -0.4740 -0.5384
C 0.1505 2.2573 0.4089
C 2.5573 2.5417 1.0890
H -3.0302 -1.0173 2.3147
H 2.6398 3.4633 0.5033
O -2.4042 2.0403 -0.0691
H 3.0090 0.4575 0.8345
C 2.9627 1.3580 0.2164
N -2.3480 -0.9163 -1.4506
N -0.8614 -2.6372 -2.3092
C -2.1331 -0.9090 2.9227
H 3.2451 2.6393 1.9309
C 0.0504 -1.3788 -0.7724
H 1.1573 -0.5606 0.8353
H 2.2538 0.2470 -1.4989
N 0.9904 -2.3085 -1.1508
H -2.6888 2.7017 2.1568
C 1.0425 -4.1938 -2.7848
H 0.2881 3.1443 -0.2297
H -0.9075 -2.1459 1.6400
H 3.9682 1.5049 -0.1812
H -3.1159 0.1485 -2.8455
H 1.0359 1.5275 2.2357
C -0.8955 -1.1495 2.0939
H -2.1825 -1.6271 3.7398
H 2.1072 -4.1862 -2.5734
O -0.8482 -0.1606 1.0769
H -2.1422 1.7379 -0.9441
H 0.8388 3.2624 2.1903
H 0.0081 -1.0715 2.7081
H -2.1144 0.0967 3.3380
C 0.5285 1.0585 -0.4754
O -1.7334 2.6669 2.0734
B -1.3778 2.2657 0.8144
H -1.5263 -3.0478 -2.9397
C 1.1204 2.4023 1.5827
C 0.2888 -0.2917 0.2270
C -1.1083 -1.5674 -1.4771
H -0.1039 1.0696 -1.3675

Rotational constants (GHz): 0.415, 0.250, 0.209

**CCO[C@@H](c1nc(C)[nH]c1NO)[C@@H]1CCCC[C@H]1B(O)O, C13H24BN3O4**

45
CCO[C@@H](c1nc(C)[nH]c1NO)[C@@H]1CCCC[C@H]1B(O)O C13H24BN3O4
O -2.6948 1.9292 -0.1408
H -3.1003 2.7922 -0.2536
H -0.7824 -0.4798 5.2375
C 0.6015 -0.8313 -2.0983
C -1.0089 0.5540 3.4243
H 2.0802 2.6708 1.6816
H -1.9491 -3.7163 -1.1440
H -1.4354 -3.2625 -3.5460
C -1.5850 -2.7357 -1.4550
H -1.1109 -0.8160 -3.3988
H -0.7485 2.0903 -0.4357
C 0.6784 -0.1661 0.3378
C -1.0464 1.3892 1.3815
H -2.4639 -2.1036 -1.6126
C -0.1800 -0.7624 -0.7826
H 0.2989 -1.5743 -4.1158
H -1.2875 -2.0259 0.5702
H -2.2686 2.1878 2.9202
B 1.0543 0.6167 -2.5395
N -0.1425 -0.1612 2.7397
C -0.8048 -2.8440 -2.7597
H 2.2050 1.0894 2.4611
H 1.4837 -1.4687 -1.9366
H 0.1222 -2.7907 -0.1487
C -0.2687 -1.4816 -3.1868
C 2.7259 1.1037 0.3566
O 2.2843 0.9214 -3.0735
H 1.3552 -0.9354 0.7282
H 3.2595 0.1480 0.4116
C -1.3645 0.3522 4.8535
H 0.0329 -3.5348 -2.6208
H -1.0373 -0.0995 -0.9459
C -0.1665 0.3454 1.4573
H 0.4624 2.4062 -2.9800
O 1.4542 0.8903 -0.2379
C 2.6608 1.7504 1.7266
N -1.3684 2.2762 0.3501
H 2.8894 0.1817 -3.0417
H 3.6707 1.9917 2.0595
C -0.7217 -2.1239 -0.3587
H -1.1448 1.2373 5.4499
O 0.0975 1.6024 -2.6040
N -1.5686 1.5221 2.6472
H 3.2558 1.7461 -0.3459
H -2.4231 0.1190 4.9686

Rotational constants (GHz): 0.418, 0.238, 0.206

**CCO[C@@H](c1nc(C)[nH]c1NO)[C@H]1CCCC[C@@H]1B(O)O, C13H24BN3O4**

45
CCO[C@@H](c1nc(C)[nH]c1NO)[C@H]1CCCC[C@@H]1B(O)O C13H24BN3O4
H 3.7835 -0.1532 0.7980
H -2.6285 -0.2015 3.7092
H 0.0163 -0.8156 2.3656
H 0.6127 2.0832 -3.3708
H -3.5012 1.4689 -0.8516
H 0.6051 1.0889 -4.8309
H 3.7469 -2.6816 2.2790
C -1.0273 -1.0785 2.5487
C 0.9127 -0.9089 -0.2735
H 4.4140 -3.0065 0.6770
C 0.1924 0.0140 -3.0232
C -0.4542 -0.7882 -0.8738
H 3.3122 2.3525 -1.2463
B -1.7123 2.0566 -0.3372
H -1.0182 -1.8796 3.2884
H 1.2329 -0.2349 -2.8013
H -2.3893 2.0650 2.3048
C -1.4176 0.9237 0.7189
C 0.1133 1.2572 -3.8739
C -1.5640 -0.4956 0.1396
O -2.8994 2.1971 -1.0045
H -3.3341 0.7312 1.6831
C 2.5839 -1.8987 0.6612
H -2.6954 -1.8176 1.4282
H -1.1540 -2.4824 0.9141
H -0.2661 -0.8436 -3.5276
C -1.7930 0.1341 3.0920
C -2.3182 1.0324 1.9587
C -1.6472 -1.5684 1.2461
H 1.0072 1.7912 -0.5379
C 3.4893 -2.9216 1.2476
H -0.9254 1.5279 -4.0567
N 2.9187 -0.5887 0.5334
H -1.0732 3.6873 -1.1679
H 2.9795 -3.8797 1.2296
O 2.7095 1.6571 -1.5202
O -0.7779 3.0420 -0.5212
N 1.3767 -2.1239 0.1926
O -0.5127 0.2710 -1.8164
C 1.8622 0.0598 -0.0705
H -0.3856 1.0510 1.0633
H -0.6746 -1.7425 -1.3682
N 1.9306 1.4365 -0.3057
H -2.4930 -0.5333 -0.4420
H -1.1374 0.7156 3.7422

Rotational constants (GHz): 0.368, 0.304, 0.215

**CCO[C@@H](c1nc(C)[nH]c1NO)[C@H]1CCCC[C@H]1B(O)O, C13H24BN3O4**

45
CCO[C@@H](c1nc(C)[nH]c1NO)[C@H]1CCCC[C@H]1B(O)O C13H24BN3O4
C -0.4928 0.4571 2.4930
C 0.2719 -0.7576 -0.7070
H -0.2074 1.0440 3.3676
H -2.4775 -2.3242 1.9694
C -2.5018 -0.6452 0.6338
H 1.2354 1.6780 -4.1512
O 3.3916 0.5875 -0.5624
H 1.4190 -4.8155 -0.3847
H 4.1917 0.5404 -0.0338
N 2.3730 0.1798 0.3981
H -0.8075 2.1291 -2.8037
H 1.8420 1.0286 0.5743
C 1.1212 1.2265 -3.1652
H 0.0943 -4.5914 -1.5352
O 0.0297 1.6059 -0.9996
O -0.9033 3.8294 0.6311
H -1.8315 3.7360 0.4202
H 2.8780 -2.4136 -0.0611
H 2.0970 1.1613 -2.6881
H -3.4657 -0.3283 1.0433
O 0.9788 2.7311 1.4649
H -2.4464 1.2963 -0.2396
C 0.9660 -2.7885 -0.9023
C 1.5473 -0.7703 -0.2081
C -1.8057 -1.5135 1.6806
C 1.0748 -4.2325 -1.2383
H 0.7341 0.2166 -3.2967
H -2.7127 -1.2380 -0.2589
H -1.2436 0.1778 -1.7838
H -2.2945 -0.2960 3.3883
H -2.0873 1.7520 1.9869
C -0.6839 0.3825 -0.8640
C -1.1865 1.3749 1.4783
H 1.3541 3.5848 1.2375
H -0.9192 -1.9793 1.2489
H 0.5621 3.0885 -2.2329
C -1.3998 -0.6972 2.9001
C -1.7293 0.6207 0.2423
N 1.9705 -2.0775 -0.3272
H 1.7683 -4.3955 -2.0634
H 0.4349 0.0551 2.0822
C 0.1804 2.0733 -2.3325
N -0.0772 -2.0241 -1.1357
H -0.8980 -1.3352 3.6301
B -0.3447 2.6659 1.1043

Rotational constants (GHz): 0.390, 0.300, 0.235